Hydrogenation of the C=C bond with [H][H] by substituent (calculated, isolated molecules, 298.15 K, ±3 kJ/mol)

substituent: molecule, product, reaction enthalpy (kJ/mol)
- 2-furyl: C1=C(c2ccco2)CC1c1ccncc1, c1coc(C2CC(c3ccncc3)C2)c1, -120
- benzyl: C1=C(Cc2ccccc2)CC1c1ccncc1, c1ccc(CC2CC(c3ccncc3)C2)cc1, -127
- cyclopropyl: C1=C(C2CC2)CC1c1ccncc1, c1cc(C2CC(C3CC3)C2)ccn1, -122
- cyano: N#CC1=CC(c2ccncc2)C1, N#CC1CC(c2ccncc2)C1, -133
- methylthio: CSC1=CC(c2ccncc2)C1, CSC1CC(c2ccncc2)C1, -118
- H: C1=CC(c2ccncc2)C1, c1cc(C2CCC2)ccn1, -136
- 2-oxopropyl: CC(=O)CC1=CC(c2ccncc2)C1, CC(=O)CC1CC(c2ccncc2)C1, -129